Computed isomers (gas phase, 298.15 K)

C11H13BO3 (±1 kJ/mol):

{"isomer": "C=C(CO/C=C/c1ccccc1)B(O)O", "relative_enthalpy_kj_per_mol": 2.2}
{"isomer": "C=C(CO/C=C\\c1ccccc1)B(O)O", "relative_enthalpy_kj_per_mol": 0.0}

C9H12O5S (±3 kJ/mol):

{"isomer": "COc1ccc(COS(=O)(=O)OC)cc1", "relative_enthalpy_kj_per_mol": 80.3}
{"isomer": "CC(=O)O[C@@H](Cc1ccco1)S(C)(=O)=O", "relative_enthalpy_kj_per_mol": 58.6}
{"isomer": "CC(=O)O[C@@H](CS(C)(=O)=O)c1ccco1", "relative_enthalpy_kj_per_mol": 54.9}
{"isomer": "CS(=O)(=O)CC(O)(O)Oc1ccccc1", "relative_enthalpy_kj_per_mol": 0.0}

C14H24ClN3O2 (±1.3 kJ/mol):

{"isomer": "CC(=O)NC1(O[C@@H]2[C@@H](Cl)C[C@]3(NN)CCCC[C@@H]23)CC1", "relative_enthalpy_kj_per_mol": 2.7}
{"isomer": "CC(=O)NC1(O[C@@H]2[C@H](Cl)C[C@@]3(NN)CCCC[C@@H]23)CC1", "relative_enthalpy_kj_per_mol": 12.3}
{"isomer": "CC(=O)NC1(O[C@@H]2[C@@H](Cl)C[C@@]3(NN)CCCC[C@@H]23)CC1", "relative_enthalpy_kj_per_mol": 0.0}
{"isomer": "CC(=O)NC1(O[C@@H]2[C@H](Cl)C[C@]3(NN)CCCC[C@H]23)CC1", "relative_enthalpy_kj_per_mol": 14.6}

C14H26N4O2 (±1.3 kJ/mol):

{"isomer": "CC(=O)[C@@H]1CCC[C@@H]1N[C@H]1NCCC[C@@H]2NCN[C@H]2O1", "relative_enthalpy_kj_per_mol": 32.9}
{"isomer": "CC(=O)[C@@H]1CCC[C@@H]1N[C@H]1NCCC[C@H]2NCN[C@H]2O1", "relative_enthalpy_kj_per_mol": 20.0}
{"isomer": "CC(=O)[C@@H]1CCC[C@@H]1N[C@@H]1NCCC[C@@H]2NCN[C@H]2O1", "relative_enthalpy_kj_per_mol": 20.4}
{"isomer": "CC(=O)[C@@H]1CCC[C@@H]1N[C@@H]1NCCC[C@@H]2NCN[C@@H]2O1", "relative_enthalpy_kj_per_mol": 0.0}